## Bond lengths and angles, computed (gas phase, atoms numbered as in the SMILES, hydrogens last)

### CP(C)C(=O)C(=O)c1ccncc1

bond: length (Å)
C1-P2: 1.831
P2-C3: 1.839
P2-C4: 1.851
C4=O5: 1.214
C4-C6: 1.535
C6=O7: 1.214
C6-C8: 1.490
C8:C9: 1.392
C9:C10: 1.392
C10:N11: 1.333
N11:C12: 1.338
C12:C13: 1.386
C13:C8: 1.394

angle: value (degrees)
C1-P2-C3: 101.5
C1-P2-C4: 96.6
C3-P2-C4: 100.0
P2-C4-O5: 123.2
P2-C4-C6: 115.8
O5-C4-C6: 120.6
C4-C6-O7: 117.3
C4-C6-C8: 120.6
O7-C6-C8: 122.1
C6-C8-C9: 123.5
C6-C8-C13: 118.1
C9-C8-C13: 118.4
C8-C9-C10: 118.3
C9-C10-N11: 123.9

### FC(F)(F)c1cccc2cc(S)[nH]c12

bond: length (Å)
F1-C2: 1.331
C2-F3: 1.343
C2-F4: 1.348
C2-C5: 1.492
C5:C6: 1.383
C6:C7: 1.404
C7:C8: 1.382
C8:C9: 1.401
C9:C10: 1.431
C10:C11: 1.368
C11-S12: 1.749
C11:N13: 1.382
N13:C14: 1.368
C14:C5: 1.399
C14:C9: 1.413

angle: value (degrees)
F1-C2-F3: 107.2
F1-C2-F4: 107.3
F1-C2-C5: 112.8
F3-C2-F4: 105.9
F3-C2-C5: 111.8
F4-C2-C5: 111.4
C2-C5-C6: 121.7
C2-C5-C14: 120.3
C6-C5-C14: 118.0
C5-C6-C7: 121.0
C6-C7-C8: 121.1
C7-C8-C9: 119.1
C8-C9-C10: 133.9
C8-C9-C14: 119.3

### O=S(=O)(N[C@H]1CSCCC[C@H]2CCN[C@H]21)c1ccccc1

bond: length (Å)
O1=S2: 1.428
S2=O3: 1.425
S2-N4: 1.632
N4-C5: 1.466
C5-C6: 1.536
C6-S7: 1.810
S7-C8: 1.813
C8-C9: 1.523
C9-C10: 1.526
C10-C11: 1.538
C11-C12: 1.534
C12-C13: 1.519
C13-N14: 1.464
N14-C15: 1.470
S2-C16: 1.765
C16:C17: 1.390
C17:C18: 1.392
C18:C19: 1.390
C19:C20: 1.393
C20:C21: 1.388
C15-C5: 1.536
C21:C16: 1.394
C15-C11: 1.548

angle: value (degrees)
O1-S2-O3: 122.0
O1-S2-N4: 107.0
O1-S2-C16: 107.2
O3-S2-N4: 105.7
O3-S2-C16: 108.4
N4-S2-C16: 105.3
S2-N4-C5: 119.2
N4-C5-C6: 111.2
N4-C5-C15: 113.8
C6-C5-C15: 115.0
C5-C6-S7: 117.3
C6-S7-C8: 103.1
S7-C8-C9: 116.1
C8-C9-C10: 115.7

### O=S(=O)(N[C@H]1CSCCC[C@H]2CCN[C@@H]21)c1ccccc1

bond: length (Å)
O1=S2: 1.427
S2=O3: 1.425
S2-N4: 1.629
N4-C5: 1.477
C5-C6: 1.525
C6-S7: 1.802
S7-C8: 1.818
C8-C9: 1.523
C9-C10: 1.524
C10-C11: 1.536
C11-C12: 1.542
C12-C13: 1.523
C13-N14: 1.464
N14-C15: 1.479
S2-C16: 1.769
C16:C17: 1.394
C17:C18: 1.389
C18:C19: 1.393
C19:C20: 1.390
C20:C21: 1.392
C15-C5: 1.527
C21:C16: 1.391
C15-C11: 1.566

angle: value (degrees)
O1-S2-O3: 122.4
O1-S2-N4: 107.1
O1-S2-C16: 107.0
O3-S2-N4: 106.3
O3-S2-C16: 107.8
N4-S2-C16: 105.1
S2-N4-C5: 118.8
N4-C5-C6: 106.6
N4-C5-C15: 108.2
C6-C5-C15: 115.2
C5-C6-S7: 117.2
C6-S7-C8: 103.0
S7-C8-C9: 115.6
C8-C9-C10: 116.7

### O=S(=O)(N[C@H]1CSCCC[C@@H]2CCN[C@@H]21)c1ccccc1

bond: length (Å)
O1=S2: 1.428
S2=O3: 1.425
S2-N4: 1.627
N4-C5: 1.475
C5-C6: 1.523
C6-S7: 1.802
S7-C8: 1.815
C8-C9: 1.523
C9-C10: 1.529
C10-C11: 1.537
C11-C12: 1.551
C12-C13: 1.528
C13-N14: 1.464
N14-C15: 1.473
S2-C16: 1.770
C16:C17: 1.391
C17:C18: 1.392
C18:C19: 1.390
C19:C20: 1.394
C20:C21: 1.389
C15-C5: 1.530
C21:C16: 1.394
C15-C11: 1.566

angle: value (degrees)
O1-S2-O3: 122.4
O1-S2-N4: 107.0
O1-S2-C16: 106.8
O3-S2-N4: 106.5
O3-S2-C16: 107.7
N4-S2-C16: 105.2
S2-N4-C5: 118.0
N4-C5-C6: 107.2
N4-C5-C15: 109.6
C6-C5-C15: 113.8
C5-C6-S7: 115.3
C6-S7-C8: 100.7
S7-C8-C9: 114.3
C8-C9-C10: 118.6